Geometry (calculated, isolated molecules, Å, at the energy minimum)

NS(=O)(=O)[C@@H]1CCc2cc(S(=O)(=O)[C@H](Br)/C=N/O)ccc2N1, C11H14BrN3O5S2

36
C11H14BrN3O5S2
H -1.313 -1.248 2.604
C -2.923 0.537 0.282
C 0.809 0.094 2.242
O 0.900 -0.994 -2.472
C 0.706 1.638 -0.059
H 0.299 -1.577 -1.990
C 3.813 0.491 -1.012
H 2.579 0.685 -2.866
H -3.271 1.282 0.999
H 3.967 -0.277 -0.259
H 0.693 2.227 -0.966
N 1.940 -0.813 -1.575
O -2.105 -3.251 1.053
O -1.374 -1.927 -0.924
H 2.889 0.625 2.335
C 1.956 0.725 1.799
O 3.087 3.022 -1.094
H -3.491 -0.992 1.693
C 1.900 1.489 0.636
N -3.783 -2.452 -0.607
S -2.328 -2.200 0.111
O 4.388 2.224 0.881
C -2.620 -0.707 1.101
C -0.383 0.195 1.514
C 2.727 0.116 -1.953
C -1.703 1.068 -0.463
C -0.447 0.994 0.365
H -1.885 2.101 -0.759
H -1.542 0.497 -1.378
H -4.215 -3.305 -0.282
H -3.745 0.334 -0.403
S 3.385 2.019 -0.117
Br 5.483 0.779 -1.933
H -3.718 -2.403 -1.613
N -1.507 -0.488 1.971
H 0.832 -0.507 3.141

Rotational constants (GHz): 0.461, 0.106, 0.096

NS(=O)(=O)[C@@H]1CCc2ccncc2C1, C9H12N2O2S

26
C9H12N2O2S
H -0.944 0.765 -2.320
C 0.501 1.523 -0.905
C 2.821 1.506 2.092
C -1.251 -0.154 -0.390
H 1.261 1.833 -1.624
S -2.485 -1.259 -1.037
C -0.433 -0.820 0.706
H 1.004 -1.025 2.979
H -1.746 -2.480 -2.736
H 2.641 2.703 0.325
O -3.179 -0.568 -2.077
H 0.291 -0.406 -1.850
C 2.247 1.864 0.884
C 1.352 -0.203 2.363
C 1.164 1.137 0.392
H -1.069 -1.074 1.553
H -0.130 2.398 -0.726
H -1.788 -3.348 -1.300
O -3.180 -1.834 0.073
H 3.666 2.057 2.484
H -1.862 0.652 0.028
H -0.025 -1.757 0.316
C -0.349 0.400 -1.485
N -1.597 -2.458 -1.737
N 2.386 0.485 2.840
C 0.706 0.064 1.154

Rotational constants (GHz): 1.631, 0.347, 0.307

NS(=O)(=O)[C@@H]1CCc2cnccc2[C@@H](CC[C@@H]2CCC[C@@H]3C[C@H]23)C1, C19H28N2O2S

52
C19H28N2O2S
H -0.773 -1.399 0.855
H 3.011 -0.744 -1.009
H 1.253 3.584 -4.964
H 2.223 -2.768 -1.385
C 1.360 2.141 -1.933
C -0.005 -0.386 2.540
H -1.850 0.849 -1.734
H -0.238 -3.014 4.726
C -1.766 0.511 0.973
H -2.798 -0.863 3.047
H 2.839 3.055 -4.810
H -1.259 0.537 4.123
H 3.357 1.392 -1.902
O 3.295 3.797 -2.493
H -2.114 1.165 1.776
H 0.174 1.312 0.485
C -0.364 -0.606 -1.558
C -0.235 0.337 3.837
H -2.350 -1.286 -2.015
H 2.315 0.597 -3.080
H 1.387 2.532 -0.911
C -1.654 -2.687 3.137
C -0.074 1.808 -2.328
C -0.831 1.309 0.060
H -1.694 -3.664 -2.201
S 1.930 3.564 -2.850
C -2.252 -1.522 2.362
H -2.977 -1.878 1.628
C -1.317 -1.574 -1.868
H -2.439 -3.338 3.524
H -1.437 -1.790 5.075
H -0.646 2.736 -2.342
C -0.789 -2.182 4.288
H 1.223 -1.281 4.132
H 0.911 -0.124 2.025
H -1.045 -3.286 2.455
H 1.986 0.302 -0.062
C -0.953 -2.909 -1.971
C 0.194 -1.107 3.852
C 0.957 -1.041 -1.383
H 0.474 1.093 4.138
N 1.909 3.047 -4.416
C -0.809 0.827 -1.400
H -1.152 2.353 0.041
C -1.165 -0.735 1.630
C 1.209 -2.407 -1.518
H -0.072 1.405 -3.343
O 0.946 4.593 -2.722
H -2.658 0.219 0.407
N 0.296 -3.340 -1.796
C 2.355 0.995 -2.064
C 2.110 -0.131 -1.058

Rotational constants (GHz): 0.375, 0.129, 0.113

NS(=O)(=O)[C@@H]1CCc2cnncc2C1, C8H11N3O2S

25
C8H11N3O2S
N 3.076 -2.487 0.820
C -0.762 0.556 -0.496
H 1.589 -3.683 0.115
O -2.962 1.589 -1.405
H -1.490 3.558 -1.748
C 0.908 -1.635 0.179
C -1.429 -0.764 -0.114
H 0.994 1.695 0.045
H -0.453 0.532 -1.543
N -1.127 3.186 -0.883
H -0.850 -2.837 0.054
H 3.025 0.724 1.283
H -1.693 -0.726 0.944
O -2.326 2.038 0.966
H -2.347 -0.904 -0.682
H -0.377 -2.084 -1.452
C 0.425 0.841 0.414
C 1.321 -0.363 0.523
H -1.092 3.876 -0.147
C 2.631 -0.245 1.001
S -1.974 1.857 -0.408
H 0.051 1.103 1.407
N 3.478 -1.254 1.145
C -0.462 -1.914 -0.376
C 1.846 -2.658 0.357

Rotational constants (GHz): 1.654, 0.344, 0.305

NS(=O)(=O)[C@@H]1CN[C@]([C@@H](C=O)CO)(C(F)(F)/C=N/O)OC1, C9H15F2N3O6S

36
C9H15F2N3O6S
C -0.521 -1.631 -1.112
C 2.203 -0.564 2.076
H -1.937 -2.169 0.426
H 2.949 -0.252 2.808
C 1.220 0.590 1.909
N -0.747 -0.625 1.127
H 1.834 1.460 1.672
H 0.147 -2.440 -0.806
F -1.588 1.538 -0.300
C -1.469 -1.271 0.031
F -0.956 2.239 1.658
H -0.327 0.364 -1.926
H 0.934 4.150 -2.699
O 1.154 4.018 -1.774
O 1.486 -1.703 2.555
H -3.363 -1.371 -2.835
H -0.412 0.449 3.454
O -2.169 -3.403 -2.020
O 1.020 0.058 -0.368
S -1.376 -2.318 -2.505
H -2.253 -0.614 -0.337
C -0.500 1.733 0.476
H -0.266 -1.333 1.668
C 0.309 -0.418 -1.508
H 1.068 -0.688 -2.237
C 0.214 0.379 0.763
C 0.391 2.771 -0.146
O 1.194 1.464 4.121
C 0.589 0.860 3.270
O -0.419 -2.492 -3.552
H -2.192 -0.793 -3.900
H 2.112 -2.401 2.753
N -2.395 -1.115 -2.965
H 1.131 3.264 0.475
H 2.687 -0.780 1.125
N 0.246 3.043 -1.378

Rotational constants (GHz): 0.399, 0.211, 0.167

NS(=O)(=O)[C@@H]1CN[C@H](OC(=O)c2cncc3cscc23)COC1, C13H15N3O5S2

38
C13H15N3O5S2
C -0.498 -0.509 5.158
H -1.085 1.970 -4.394
C 0.844 -0.941 4.955
O 2.357 -0.062 1.015
O -1.975 -0.173 -5.596
H 0.021 3.179 -0.828
N 1.090 0.119 -1.624
C -0.448 0.113 -3.513
C 1.238 0.256 1.357
C 2.763 -1.180 3.648
S -1.604 -0.892 -4.419
H -1.961 1.530 -2.916
C 1.682 -1.591 5.846
H -0.980 -0.682 6.113
N -1.200 0.100 4.240
C -0.147 2.211 -1.295
N -2.926 -0.939 -3.433
H -1.219 0.836 2.300
H 1.782 -0.513 -1.259
H -0.942 -0.507 -1.496
C 0.907 1.231 -0.781
H 1.870 1.708 -0.620
H -3.727 -0.525 -3.888
O -0.107 2.397 -2.688
C -0.978 1.543 -3.401
H 0.440 0.103 -4.148
H 3.460 -1.137 2.832
C -0.083 -0.535 -2.175
H -1.133 1.853 -0.983
C 1.465 -0.703 3.685
H 1.476 -1.890 6.859
H 0.160 -1.580 -2.354
O 0.380 0.902 0.556
O -1.070 -2.216 -4.484
S 3.183 -1.891 5.131
H -3.108 -1.881 -3.119
C -0.602 0.329 3.027
C 0.677 -0.033 2.695

Rotational constants (GHz): 0.524, 0.084, 0.084